Isomers (computed, gas phase, 298.15 K):

C16H18O (±1.1 kJ/mol)

isomer,enthalpy above the lowest of these (kJ/mol)
c1ccc([C@H]2CC[C@@H](c3ccco3)CC2)cc1,2.4
c1ccc([C@H]2CC[C@H](c3ccco3)CC2)cc1,0.0

C14H18O2 (±3 kJ/mol)

isomer,enthalpy above the lowest of these (kJ/mol)
C#CCC(CCc1ccccc1)(OC)OC,192.4
C=CO[C@@H](/C=C/Cc1ccccc1)COC,167.6
C=CO[C@@H](/C=C/CC)c1ccc(OC)cc1,145.4
C=CO[C@@H](/C=C/c1ccc(C)cc1)CCO,99.1
CC(C)(C)/C=C/[C@@H](C=O)Oc1ccccc1,65.1
CC(C)(C)[C@@H](C=O)/C=C\Oc1ccccc1,61.0
COc1ccc(CC(=O)/C=C/C(C)C)cc1,42.6
O=C(CC1CC1)C[C@@H](O)Cc1ccccc1,39.9
CC(C)(C)/C=C/C(=O)COc1ccccc1,39.0
O=C(CCc1ccccc1)C[C@@H](O)C1CC1,34.6
CC(C)(C)CC(=O)/C=C/Oc1ccccc1,27.5
CC(C)(C)[C@@H](O)/C=C\C(=O)c1ccccc1,0.0

C10H9FN2 (±2 kJ/mol)

isomer,enthalpy above the lowest of these (kJ/mol)
C/N=C(/CF)c1ccc(C#N)cc1,52.0
C/N=C(\C#N)Cc1ccc(F)cc1,43.2
C/N=C(\CC#N)c1ccc(F)cc1,41.2
FCc1cc(-c2ccccc2)[nH]n1,1.6
C/N=C(\F)Cc1ccc(C#N)cc1,0.0

C8H9N2P (±2 kJ/mol)

isomer,enthalpy above the lowest of these (kJ/mol)
C#Cc1cnncc1P(C)C,89.9
C#Cc1ccnc(P(C)C)n1,0.0

C13H16S (±1 kJ/mol)

isomer,enthalpy above the lowest of these (kJ/mol)
CC(C)[C@H]1C=C[C@H](c2cccs2)C=C1,1.7
CC(C)[C@H]1C=C[C@@H](c2cccs2)C=C1,0.0

C8H15NS (±1.9 kJ/mol)

isomer,enthalpy above the lowest of these (kJ/mol)
CS[C@@H]1C[C@@H]1/C=C/N(C)C,99.7
CS[C@@H]1CCC=C1N(C)C,0.0